Tautomers (computed, isolated molecules, 298.15 K, machine-learned potential, ±0.4 kcal/mol)

tautomer A	tautomer B	ΔH (A to B) (kcal/mol)	ΔG (A to B) (kcal/mol)
C=CC(C)C=CO	C=CC(C)CC=O	-8.2	-9.0
CC(=O)C(C)C=CO	CC(=O)C(C)CC=O	-7.2	-8.2
CC(O)=C(C)C=CO	CC(=O)C(C)CC=O	-15.1	-15.3
C=C(O)C(C)C=CO	CC(=O)C(C)CC=O	-20.3	-21.4
CC(O)=C(C)CC=O	CC(=O)C(C)CC=O	-10.8	-11.2
C=C(O)CC(N)C=CO	CC(=O)CC(N)CC=O	-18.7	-19.5
CC(O)=CC(N)C=CO	CC(=O)CC(N)CC=O	-15.7	-16.4
CC(O)=CC(N)CC=O	CC(=O)CC(N)CC=O	-7.6	-8.3
CC(=O)CC(N)C=CO	CC(=O)CC(N)CC=O	-3.6	-4.1
C=C(O)NC(C)CC=O	CC(=O)NC(C)CC=O	-24.9	-26.5
C=C(O)NC(C)C=CO	CC(=O)NC(C)CC=O	-31.8	-32.9
CC(O)=NC(C)C=CO	CC(=O)NC(C)CC=O	-20.5	-21.5
CC(=O)NC(C)C=CO	CC(=O)NC(C)CC=O	-4.1	-4.9
C=C(O)NCCC=CO	CC(=O)NCCCC=O	-32.6	-33.4
C=C(O)NCCCC=O	CC(=O)NCCCC=O	-26.3	-26.8
CC(O)=NCCCC=O	CC(=O)NCCCC=O	-12.7	-13.9
CC(O)=NCCC=CO	CC(=O)NCCCC=O	-21.1	-21.7
C=C(O)OC(C)C=CO	CC(=O)OC(C)CC=O	-35.1	-36.3
C=C(O)OC(C)CC=O	CC(=O)OC(C)CC=O	-26.1	-26.8
CC(=O)OC(C)C=CO	CC(=O)OC(C)CC=O	-8.2	-8.6
CC(Br)C=CO	CC(Br)CC=O	-8.0	-7.8
CC(C)C(C)C=CO	CC(C)C(C)CC=O	-8.2	-8.2
CC(C)CC(N)C=CO	CC(C)CC(N)CC=O	-4.8	-5.6
CC(C=CO)B(O)O	CC(CC=O)B(O)O	-9.9	-9.3
CC(C=CO)C(C)(C)C	CC(CC=O)C(C)(C)C	-7.3	-7.6
CC(C=CO)C(F)(F)F	CC(CC=O)C(F)(F)F	-9.0	-8.8